Electron affinities of radicals (computed, isolated molecules, 298.15 K, from a machine-learned potential, ±2 kJ/mol)

| radical | anion | electron affinity (kJ/mol) |
| --- | --- | --- |
| [NH]Cc1cccc(C(F)(F)F)c1 | [NH-]Cc1cccc(C(F)(F)F)c1 | 122.4 |
| CC(C)(C)c1ccccc1S[CH]C=O | CC(C)(C)c1ccccc1S[CH-]C=O | 214.2 |
| [NH]c1cnc(O)cn1 | [NH-]c1cnc(O)cn1 | 192.2 |
| Nc1cnc([O])cn1 | Nc1cnc([O-])cn1 | 229.7 |